**Proton affinities, computed (isolated molecules, 298.15 K, from a machine-learned potential, ±0.6 kcal/mol)**

Cc1ccc(-c2cc(CCl)no2)cc1:

ion formed: atom | proton affinity (kcal/mol)
- Cc1ccc(-c2cc(CCl)[nH+]o2)cc1: N | 214.2

CC#CCCCS(C)(=O)=O:

- CC#CCCCS(C)(=O)=[OH+]: O | 206.2

CC(=O)Oc1cc(S(C)(=O)=O)n[nH]1:

- CC(=O)Oc1cc(S(C)(=O)=O)[nH+][nH]1: N | 211.7
- CC(=O)Oc1cc(S(C)(=O)=[OH+])n[nH]1: O | 201.8
- CC(=[OH+])Oc1cc(S(C)(=O)=O)n[nH]1: O | 182.3